Bond lengths and angles (computed, isolated molecules, atoms numbered as in the SMILES, hydrogens last)

COC(=O)CC(=O)O[C@H](C)CSC

bond	length (Å)
C1-O2	1.432
O2-C3	1.338
C3=O4	1.202
C3-C5	1.505
C5-C6	1.511
C6=O7	1.204
C6-O8	1.339
O8-C9	1.452
C9-C10	1.508
C9-C11	1.522
C11-S12	1.803
S12-C13	1.803
C1-H14	1.083
C1-H15	1.087
C1-H16	1.087
C5-H17	1.087
C5-H18	1.088
C9-H19	1.088
C10-H20	1.088
C10-H21	1.089
C10-H22	1.088
C11-H23	1.090
C11-H24	1.089
C13-H25	1.087
C13-H26	1.087
C13-H27	1.087

angle	value (degrees)
C1-O2-C3	114.3
O2-C3-O4	124.4
O2-C3-C5	110.9
O4-C3-C5	124.7
C3-C5-C6	110.3
C5-C6-O7	124.9
C5-C6-O8	110.3
O7-C6-O8	124.7
C6-O8-C9	115.7
O8-C9-C10	106.3
O8-C9-C11	108.6
C10-C9-C11	113.1
C9-C11-S12	112.8
C11-S12-C13	99.0

CS(=O)(=O)c1cccnc1OO

bond	length (Å)
C1-S2	1.762
S2=O3	1.428
S2=O4	1.433
S2-C5	1.772
C5:C6	1.381
C6:C7	1.396
C7:C8	1.379
C8:N9	1.343
N9:C10	1.315
C10-O11	1.346
O11-O12	1.441
C10:C5	1.406
C1-H13	1.088
C1-H14	1.086
C1-H15	1.086
C6-H16	1.081
C7-H17	1.079
C8-H18	1.081
O12-H19	0.982

angle	value (degrees)
C1-S2-O3	108.6
C1-S2-O4	108.3
C1-S2-C5	104.0
O3-S2-O4	120.4
O3-S2-C5	108.3
O4-S2-C5	106.0
S2-C5-C6	119.0
S2-C5-C10	123.6
C6-C5-C10	117.3
C5-C6-C7	119.5
C6-C7-C8	118.2
C7-C8-N9	123.0
C8-N9-C10	118.1
N9-C10-O11	118.4

N#CC1(NC(=O)c2cc3ccncc3nn2)COC1

bond	length (Å)
N1#C2	1.156
C2-C3	1.467
C3-N4	1.438
N4-C5	1.354
C5=O6	1.218
C5-C7	1.498
C7:C8	1.370
C8:C9	1.403
C9:C10	1.414
C10:C11	1.368
C11:N12	1.366
N12:C13	1.308
C13:C14	1.422
C14:N15	1.360
N15:N16	1.298
C3-C17	1.543
C17-O18	1.442
O18-C19	1.433
C19-C3	1.541
N16:C7	1.361
C14:C9	1.408
N4-H20	1.009
C8-H21	1.081
C10-H22	1.081
C11-H23	1.081
C13-H24	1.083
C17-H25	1.089
C17-H26	1.085
C19-H27	1.089
C19-H28	1.090

angle	value (degrees)
N1-C2-C3	177.7
C2-C3-N4	112.0
C2-C3-C17	116.1
C2-C3-C19	115.7
N4-C3-C17	113.9
N4-C3-C19	112.5
C17-C3-C19	83.8
C3-N4-C5	120.2
N4-C5-O6	123.4
N4-C5-C7	114.6
O6-C5-C7	122.0
C5-C7-C8	119.8
C5-C7-N16	116.0
C8-C7-N16	124.2

O=C(Oc1ncns1)n1ncnn1

bond	length (Å)
O1=C2	1.189
C2-O3	1.337
O3-C4	1.366
C4:N5	1.295
N5:C6	1.365
C6:N7	1.310
N7:S8	1.648
C2-N9	1.414
N9:N10	1.334
N10:C11	1.312
C11:N12	1.367
N12:N13	1.290
S8:C4	1.718
N13:N9	1.346
C6-H14	1.079
C11-H15	1.074

angle	value (degrees)
O1-C2-O3	127.4
O1-C2-N9	123.7
O3-C2-N9	108.9
C2-O3-C4	117.4
O3-C4-N5	118.3
O3-C4-S8	127.9
N5-C4-S8	113.8
C4-N5-C6	107.0
N5-C6-N7	120.1
C6-N7-S8	108.1
N7-S8-C4	91.0
C2-N9-N10	121.6
C2-N9-N13	124.5
N10-N9-N13	113.9

C=CCSCCl

bond	length (Å)
C1=C2	1.333
C2-C3	1.490
C3-S4	1.817
S4-C5	1.779
C5-Cl6	1.794
C1-H7	1.080
C1-H8	1.083
C2-H9	1.083
C3-H10	1.089
C3-H11	1.089
C5-H12	1.085
C5-H13	1.085

angle	value (degrees)
C1-C2-C3	123.1
C2-C3-S4	112.1
C3-S4-C5	99.2
S4-C5-Cl6	114.1

CC(=O)C[C@H]1C(=O)OC[C@@H]1Oc1ccccc1

bond	length (Å)
C1-C2	1.502
C2=O3	1.214
C2-C4	1.513
C4-C5	1.518
C5-C6	1.517
C6=O7	1.197
C6-O8	1.345
O8-C9	1.432
C9-C10	1.537
C10-O11	1.422
O11-C12	1.365
C12:C13	1.392
C13:C14	1.395
C14:C15	1.386
C15:C16	1.394
C16:C17	1.384
C10-C5	1.521
C17:C12	1.396
C1-H18	1.090
C1-H19	1.091
C1-H20	1.085
C4-H21	1.093
C4-H22	1.092
C5-H23	1.091
C9-H24	1.087
C9-H25	1.087
C10-H26	1.089
C13-H27	1.080
C14-H28	1.081
C15-H29	1.080
C16-H30	1.081
C17-H31	1.080

angle	value (degrees)
C1-C2-O3	122.3
C1-C2-C4	116.8
O3-C2-C4	120.9
C2-C4-C5	112.7
C4-C5-C6	111.2
C4-C5-C10	116.9
C6-C5-C10	105.0
C5-C6-O7	126.3
C5-C6-O8	110.5
O7-C6-O8	123.1
C6-O8-C9	111.3
O8-C9-C10	107.6
C9-C10-O11	112.2
C9-C10-C5	104.3